# Calculated bond strengths (isolated molecules, 298.15 K, ±1.9 kJ/mol)

## C=CC(CO)SC#N

bond: radicals formed, bond dissociation enthalpy (kJ/mol)
C-H: [CH]=CC(CO)SC#N + [H], 469
C-H: C=[C]C(CO)SC#N + [H], 461
O-H: C=CC(C[O])SC#N + [H], 448
C-S: C=CC([S])CO + [C]#N, 427
C-C: [CH]=C + N#CS[CH]CO, 408
C-O: [CH2]C(C=C)SC#N + [OH], 395
C-H: C=CC([CH]O)SC#N + [H], 394
C-H: C=C[C](CO)SC#N + [H], 353
C-C: C=C[CH]SC#N + [CH2]O, 303
C-S: C=C[CH]CO + N#C[S], 247

## CCOC(=O)COC

C-H: [CH2]COC(=O)COC + [H], 430
C-O: CC[O] + COC[C]=O, 415
C-H: C[CH]OC(=O)COC + [H], 410
C-H: [CH2]OCC(=O)OCC + [H], 407
C-O: [CH2]C + COCC([O])=O, 379
C-C: [CH3] + [CH2]OC(=O)COC, 378
C-H: CCOC(=O)[CH]OC + [H], 368
C-C: CCO[C]=O + [CH2]OC, 365
C-O: CCOC(=O)C[O] + [CH3], 356
C-O: [CH2]C(=O)OCC + C[O], 332

## O=Cc1ccc(O)cn1

C-H: O=Cc1[c]cc(O)cn1 + [H], 481
C-H: O=Cc1c[c]c(O)cn1 + [H], 473
C-O: O=Cc1cc[c]cn1 + [OH], 470
C-H: O=Cc1ccc(O)[c]n1 + [H], 447
C-C: [CH]=O + Oc1cc[c]nc1, 401
C-H: O=[C]c1ccc(O)cn1 + [H], 390
O-H: [O]c1ccc(C=O)nc1 + [H], 374

## FC(F)N1CCCC1

C-F: [F] + F[CH]N1CCCC1, 503
C-H: F[C](F)N1CCCC1 + [H], 417
C-H: FC(F)N1C[CH]CC1 + [H], 408
C-H: FC(F)N1[CH]CCC1 + [H], 386
C-N: F[CH]F + C1CC[N]C1, 376

## CSc1cc(S)no1

C-H: CSc1[c]c(S)no1 + [H], 510
C-H: [CH2]Sc1cc(S)no1 + [H], 400
C-S: C[S] + Sc1c[c]on1, 387
C-S: CSc1c[c]no1 + [SH], 383
S-H: CSc1cc([S])no1 + [H], 353
C-S: [CH3] + [S]c1cc(S)no1, 278

## CCOS(=O)(=O)O

O-H: CCOS([O])(=O)=O + [H], 455
C-H: [CH2]COS(=O)(=O)O + [H], 432
C-H: C[CH]OS(=O)(=O)O + [H], 417
O-S: CCO[S](=O)=O + [OH], 391
C-C: [CH3] + [CH2]OS(=O)(=O)O, 390
C-O: [CH2]C + [O]S(=O)(=O)O, 381
O-S: CC[O] + O=[S](=O)O, 357

## NNc1nc(C=O)ns1

C-C: NNc1n[c]ns1 + [CH]=O, 401
C-H: NNc1nc([C]=O)ns1 + [H], 388
C-N: [NH]N + O=Cc1n[c]sn1, 381
N-H: [NH]Nc1nc(C=O)ns1 + [H], 347
N-H: N[N]c1nc(C=O)ns1 + [H], 315
N-N: [NH2] + [NH]c1nc(C=O)ns1, 253

## CC(=O)NC=CO

C-N: CC([NH])=O + [CH]=CO, 473
C-O: [CH]=CNC(C)=O + [OH], 469
C-H: CC(=O)N[C]=CO + [H], 468
C-H: CC(=O)NC=[C]O + [H], 456
C-H: [CH2]C(=O)NC=CO + [H], 408
C-C: [CH3] + O=[C]NC=CO, 382
N-H: CC(=O)[N]C=CO + [H], 365
O-H: CC(=O)NC=C[O] + [H], 317
C-N: C[C]=O + [NH]C=CO, 316